## Reaction thermochemistry (computed, gas phase, 298.15 K, machine-learned potential, ±3 kJ/mol)

{"reaction": "C[Si](C)(C)CC(=S)OCN + C (methane) ⇌ CC(=S)OCN + C[Si](C)(C)C", "type": "exchange of groups with methane", "reaction_enthalpy_kj_per_mol": 18.3}